Electron affinities of radicals, calculated (isolated molecules, 298.15 K, from a machine-learned potential, ±0.02 eV)

| radical | anion | electron affinity (eV) |
| --- | --- | --- |
| [O]C(=O)CCN=C=S | O=C([O-])CCN=C=S | 4.018 |
| COP([O])(=O)OCS(C)=O | COP(=O)([O-])OCS(C)=O | 4.765 |
| COP(=O)(O)O[CH]S(C)=O | COP(=O)(O)O[CH-]S(C)=O | 2.539 |
| [CH2]C(=O)Oc1ccc(C2CC2)nc1 | [CH2-]C(=O)Oc1ccc(C2CC2)nc1 | 2.319 |